Proton affinities of O=C(CS)c1cccc(Cl)c1 (calculated, gas phase, 298.15 K, machine-learned potential, ±0.5 kcal/mol):

| ion formed | atom | proton affinity (kcal/mol) |
| --- | --- | --- |
| [OH+]=C(CS)c1cccc(Cl)c1 | O | 205.1 |
| O=C(C[SH2+])c1cccc(Cl)c1 | S | 190.4 |